Calculated proton affinities of CS(=O)(=O)OCCCCN (isolated molecules, 298.15 K, machine-learned potential, ±0.5 kcal/mol):

ion formed,atom,proton affinity (kcal/mol)
CS(=O)(=O)OCCCC[NH3+],N,232.4